# Computed bond dissociation enthalpy by substituent (gas phase, 298.15 K, ±0.6 kcal/mol)

substituent: molecule; product; bond dissociation enthalpy (kcal/mol)
cyano: CC(C)CNC(=O)OCC#N; CC(C)CNC([O])=O + [CH2]C#N; 77.0
methylthio: CSCOC(=O)NCC(C)C; [CH2]SC + CC(C)CNC([O])=O; 81.3
cyclopropyl: CC(C)CNC(=O)OCC1CC1; CC(C)CNC([O])=O + [CH2]C1CC1; 86.8
methyl: CCOC(=O)NCC(C)C; [CH2]C + CC(C)CNC([O])=O; 89.1
hydroxymethyl: CC(C)CNC(=O)OCCO; CC(C)CNC([O])=O + [CH2]CO; 90.7

trimethylsilyl: CP(C)C1CCC=C1[Si](C)(C)C; CP(C)C1CC[C]=C1[Si](C)(C)C + [H]; 112.1
H: CP(C)C1C=CCC1; CP(C)C1C=[C]CC1 + [H]; 113.6
4-aminophenyl: CP(C)C1CCC=C1c1ccc(N)cc1; CP(C)C1CC[C]=C1c1ccc(N)cc1 + [H]; 113.6
4-fluorophenyl: CP(C)C1CCC=C1c1ccc(F)cc1; CP(C)C1CC[C]=C1c1ccc(F)cc1 + [H]; 113.7
trifluoromethyl: CP(C)C1CCC=C1C(F)(F)F; CP(C)C1CC[C]=C1C(F)(F)F + [H]; 115.1